Calculated forces (kcal/mol/Å, ±0.2) and positions (Å), a distorted molecule. Atoms in the order of the SMILES, hydrogens last

C=CC[C@@H]1CC[C@H](S)C1=O

Energy above the relaxed shape: 8.9 kcal/mol

atom Fx Fy Fz x y z
C1 16.7 -97.6 113.9 1.211 0.467 -3.397
C2 0.5 -2.4 1.9 1.007 0.842 -2.135
C3 -0.2 0.2 -0.3 1.140 -0.070 -0.956
C4 0.0 0.5 0.8 -0.187 -0.288 -0.239
C5 0.5 0.1 -0.4 -0.821 0.939 0.420
C6 -0.5 -0.9 0.1 -1.694 0.357 1.539
C7 -0.1 0.8 -0.4 -0.873 -0.807 2.093
S8 0.0 -0.3 -0.1 0.330 -0.163 3.301
C9 0.0 -0.6 0.0 -0.075 -1.302 0.892
O10 -0.1 0.3 0.0 0.548 -2.334 0.857
H11 0.0 -0.4 2.2 1.508 -0.547 -3.635
H12 -17.0 99.7 -118.1 1.109 1.074 -4.120
H13 -0.1 0.2 -0.2 0.713 1.866 -1.930
H14 0.0 0.0 0.0 1.534 -1.036 -1.272
H15 0.2 0.1 0.4 1.848 0.351 -0.237
H16 -0.2 -0.1 -0.3 -0.904 -0.723 -0.945
H17 0.0 -0.1 0.1 -1.395 1.544 -0.278
H18 -0.2 -0.2 0.0 -0.037 1.568 0.847
H19 0.4 0.2 0.1 -2.621 -0.040 1.120
H20 0.0 0.3 0.2 -1.961 1.087 2.300
H21 -0.1 -0.2 0.3 -1.457 -1.603 2.546
H22 -0.1 0.2 0.0 1.094 -1.263 3.328